# Calculated conformers of COC(=O)CC(=O)Cc1ccc(OC)cc1 (isolated molecules, atoms numbered as in the SMILES, hydrogens last, machine-learned potential, ±0.004 eV)

conformer	shape	energy above the lowest (eV)
1	C1-O2-C3-O4 4°; O2-C3-C5-C6 80°; C3-C5-C6-O7 -133°; C5-C6-C8-C9 -87°; C6-C8-C9-C10 -53°	0.000
2	C1-O2-C3-O4 1°; O2-C3-C5-C6 147°; C3-C5-C6-O7 142°; C5-C6-C8-C9 -39°; C6-C8-C9-C10 -64°	0.003
3	C1-O2-C3-O4 1°; O2-C3-C5-C6 152°; C3-C5-C6-O7 138°; C5-C6-C8-C9 -39°; C6-C8-C9-C10 -67°	0.004
4	C1-O2-C3-O4 0°; O2-C3-C5-C6 176°; C3-C5-C6-O7 126°; C5-C6-C8-C9 -43°; C6-C8-C9-C10 108°	0.010
5	C1-O2-C3-O4 0°; O2-C3-C5-C6 -124°; C3-C5-C6-O7 116°; C5-C6-C8-C9 -60°; C6-C8-C9-C10 -76°	0.015